**Electron affinities of radicals (computed, gas phase, 298.15 K, ±0.019 eV)**

radical                    anion                       electron affinity (eV)
[NH]c1coc(O)n1             [NH-]c1coc(O)n1             1.334
Nc1coc([O])n1              Nc1coc([O-])n1              2.105
[NH]c1coc(S)n1             [NH-]c1coc(S)n1             1.478
Nc1coc([S])n1              Nc1coc([S-])n1              2.505
[NH]c1cocn1                [NH-]c1cocn1                1.356
[NH]c1nc(Br)co1            [NH-]c1nc(Br)co1            2.325
[NH]c1nc(C(=O)O)co1        [NH-]c1nc(C(=O)O)co1        2.804
Nc1nc(C([O])=O)co1         Nc1nc(C(=O)[O-])co1         3.538
[NH]c1nc(C2CC2)co1         [NH-]c1nc(C2CC2)co1         1.865
[NH]c1nc(C=O)co1           [NH-]c1nc(C=O)co1           2.493
[NH]c1nc(CO)co1            [NH-]c1nc(CO)co1            2.223
Nc1nc(C[O])co1             Nc1nc(C[O-])co1             2.041
[NH]c1nc(Cl)co1            [NH-]c1nc(Cl)co1            2.291
[NH]c1nc(O)co1             [NH-]c1nc(O)co1             1.919
Nc1nc([O])co1              Nc1nc([O-])co1              1.728
[NH]c1nc([N+](=O)[O-])co1  [NH-]c1nc([N+](=O)[O-])co1  2.873